## Computed reaction energies (gas phase, 298.15 K, machine-learned potential, ±3 kJ/mol)

reaction: type; reaction enthalpy (kJ/mol); ΔG (kJ/mol); log10 K
C#CCC(C(=O)NCC(N)=O)C1CC1 + ClCl -> C#CCC(C(=O)NCC(N)=O)C1(Cl)CC1 + Cl: chlorination of a saturated carbon; -121.4; -115.6; 20.2
C#CCC(C(=O)NCC(N)=O)C1CC1 + O -> C#CCC(C(=O)O)C1CC1 + NCC(N)=O: hydrolysis of the C(=O)-N bond; 30.3; 20.2; -3.5
C#CCC(C(=O)NCC(N)=O)C1CC1 + [H][H] -> C#CCC(C(=O)NCC(N)=O)C(C)C: opening of the three-membered ring with hydrogen; -156.4; -120.5; 21.1
C#CCC(C(=O)NCC(N)=O)C1CC1 + [H][H] -> C#CCC(CCC)C(=O)NCC(N)=O: opening of the three-membered ring with hydrogen; -152.7; -117.6; 20.6
C#CCC(C(=O)NCC(N)=O)C1CC1 + O -> C#CCC(C(=O)NCC(=O)O)C1CC1 + N: hydrolysis of the C(=O)-N bond; 13.9; 12.7; -2.2
C#CCC(C(=O)NCC(N)=O)C1CC1 + C -> C#C + CCC(C(=O)NCC(N)=O)C1CC1: exchange of groups with methane; 28.9; 29.0; -5.1
C#CCC(C(=O)NCC(N)=O)C1CC1 + ClCl -> C#CCC(C(=O)NCC(N)=O)C1CC1Cl + Cl: chlorination of a saturated carbon; -115.4; -112.0; 19.6
C#CCC(C(=O)NCC(N)=O)C1CC1 + [H][H] -> C=CCC(C(=O)NCC(N)=O)C1CC1: hydrogenation of the C#C bond to C=C; -166.6; -132.9; 23.3
C#CCC(Cl)C(=O)NCC(F)(F)F + C -> C#CCC + O=C(CCl)NCC(F)(F)F: exchange of groups with methane; 19.0; 6.7; -1.2
C#CCC(Cl)C(=O)NCC(F)(F)F + C -> C#CCC(Cl)C(=O)NC + CC(F)(F)F: exchange of groups with methane; 1.9; -9.1; 1.6
C#CCC(Cl)C(=O)NCC(F)(F)F + O -> C#CCC(O)C(=O)NCC(F)(F)F + Cl: exchange of chlorine for hydroxyl; 3.6; 6.4; -1.1
C#CCC(Cl)C(=O)NCC(F)(F)F + [H][H] -> C=CCC(Cl)C(=O)NCC(F)(F)F: hydrogenation of the C#C bond to C=C; -173.3; -136.5; 23.9
C#CCC(Cl)C(=O)NCC(F)(F)F + ClCl -> C#CC(Cl)C(Cl)C(=O)NCC(F)(F)F + Cl: chlorination of a saturated carbon; -102.2; -98.7; 17.3
C#CCC(Cl)C(=O)NCC(F)(F)F -> C#CC=CC(=O)NCC(F)(F)F + Cl: loss of hydrogen chloride; 45.5; -1.4; 0.2
C#CCC(Cl)C(=O)NCC(F)(F)F + O -> C#CCC(Cl)C(=O)O + NCC(F)(F)F: hydrolysis of the C(=O)-N bond; 29.3; 20.6; -3.6
C#CCC(Cl)C(=O)NCC(F)(F)F + ClCl -> C#CCC(Cl)(Cl)C(=O)NCC(F)(F)F + Cl: chlorination of a saturated carbon; -100.7; -96.9; 17.0
C#CCC(NC(C)=O)C(=O)NCC=C + C -> C#C + C=CCNC(=O)C(CC)NC(C)=O: exchange of groups with methane; 27.9; 25.8; -4.5
C#CCC(NC(C)=O)C(=O)NCC=C + O -> C#CCC(NC(C)=O)C(=O)NCCCO: addition of water to the C=C bond; -54.4; -4.0; 0.7
C#CCC(NC(C)=O)C(=O)NCC=C + ClCl -> C#CCC(NC(C)=O)C(=O)NC(Cl)C=C + Cl: chlorination of a saturated carbon; -129.4; -125.4; 22.0
C#CCC(NC(C)=O)C(=O)NCC=C + Cl -> C#CCC(NC(C)=O)C(=O)NCCCCl: addition of hydrogen chloride to the C=C bond; -67.7; -22.8; 4.0
C#CCC(NC(C)=O)C(=O)NCC=C + Br -> C#CCC(NC(C)=O)C(=O)NCC(C)Br: addition of hydrogen bromide to the C=C bond; -86.0; -39.5; 6.9
C#CCC(NC(C)=O)C(=O)NCC=C + O -> C#CCC(NC(C)=O)C(=O)NCC(C)O: addition of water to the C=C bond; -65.7; -15.9; 2.8
C#CCC(NC(C)=O)C(=O)NCC=C + Br -> C#CCC(NC(C)=O)C(=O)NCCCBr: addition of hydrogen bromide to the C=C bond; -76.9; -31.1; 5.4
C#CCC(NC(C)=O)C(=O)NCC=C + ClCl -> C#CCC(Cl)(NC(C)=O)C(=O)NCC=C + Cl: chlorination of a saturated carbon; -113.3; -111.8; 19.6
C#CCC(O)C(=O)NCOC -> C#CCC(=O)C(=O)NCOC + [H][H]: loss of hydrogen from the alcohol; 83.4; 43.5; -7.6
C#CCC(O)C(=O)NCOC + ClCl -> C#CCC(O)C(=O)NC(Cl)OC + Cl: chlorination of a saturated carbon; -133.2; -131.1; 23.0
C#CCC(O)C(=O)NCOC + C -> C#CC + COCNC(=O)C(C)O: exchange of groups with methane; 12.4; 4.6; -0.8
C#CCC(O)C(=O)NCOC + O -> C#CCC(O)C(=O)O + COCN: hydrolysis of the C(=O)-N bond; 30.7; 21.5; -3.8
C#CCC(O)C(=O)NCOC + [H][H] -> C=CCC(O)C(=O)NCOC: hydrogenation of the C#C bond to C=C; -169.1; -132.2; 23.2
C#CCC(O)C(=O)NCOC + C -> C#C + CCC(O)C(=O)NCOC: exchange of groups with methane; 32.4; 30.5; -5.3
C#CCC(O)C(=O)NCOC + ClCl -> C#CCC(O)C(=O)NCOCCl + Cl: chlorination of a saturated carbon; -130.8; -128.5; 22.5
C#CCC(O)C(=O)NCOC -> C#CC=CC(=O)NCOC + O: loss of water; 41.6; -8.4; 1.5
C#CCNC(=O)C(CC)C1CC1 + [H][H] -> C=CCNC(=O)C(CC)C1CC1: hydrogenation of the C#C bond to C=C; -176.2; -138.0; 24.2
C#CCNC(=O)C(CC)C1CC1 + O -> C#CCN + CCC(C(=O)O)C1CC1: hydrolysis of the C(=O)-N bond; 22.8; 17.8; -3.1
C#CCNC(=O)C(CC)C1CC1 + ClCl -> C#CCNC(=O)C(CC)C1CC1Cl + Cl: chlorination of a saturated carbon; -117.3; -112.6; 19.7
C#CCNC(=O)C(CC)C1CC1 + ClCl -> C#CCNC(=O)C(CC)C1(Cl)CC1 + Cl: chlorination of a saturated carbon; -122.1; -116.6; 20.4
C#CCNC(=O)C(CC)C1CC1 + [H][H] -> C#CCNC(=O)C(CC)C(C)C: opening of the three-membered ring with hydrogen; -154.2; -118.2; 20.7
C#CCNC(=O)C(CC)C1CC1 + [H][H] -> C#CCNC(=O)C(CC)CCC: opening of the three-membered ring with hydrogen; -151.5; -117.3; 20.5
C#CCNC(=O)C(CC)C1CC1 + C -> C#CCNC(=O)CCC + CC1CC1: exchange of groups with methane; 19.3; 9.7; -1.7
C#CCNC(=O)C(CC)C1CC1 + C -> C#CCNC(=O)CC1CC1 + CCC: exchange of groups with methane; 18.2; 10.6; -1.9
C#CCNC(=O)C(CCc1ccccc1)C(N)=O + ClCl -> C#CC(Cl)NC(=O)C(CCc1ccccc1)C(N)=O + Cl: chlorination of a saturated carbon; -117.0; -112.4; 19.7
C#CCNC(=O)C(CCc1ccccc1)C(N)=O + O[N+](=O)[O-] -> C#CCNC(=O)C(CCc1ccccc1[N+](=O)[O-])C(N)=O + O: nitration of the aromatic ring with nitric acid; -122.6; -111.9; 19.6
C#CCNC(=O)C(CCc1ccccc1)C(N)=O + O -> C#CCN + NC(=O)C(CCc1ccccc1)C(=O)O: hydrolysis of the C(=O)-N bond; 29.0; 22.6; -4.0
C#CCNC(=O)C(CCc1ccccc1)C(N)=O + ClCl -> C#CCNC(=O)C(CCc1ccc(Cl)cc1)C(N)=O + Cl: chlorination of the aromatic ring; -121.2; -118.9; 20.8
C#CCNC(=O)C(CCc1ccccc1)C(N)=O + C -> C#CCNC(=O)C(CC)C(N)=O + Cc1ccccc1: exchange of groups with methane; 18.5; 1.8; -0.3
C#CCNC(=O)C(CCc1ccccc1)C(N)=O + O -> C#CCNC(=O)C(CCc1ccccc1)C(=O)O + N: hydrolysis of the C(=O)-N bond; 13.7; 14.5; -2.5
C#CCNC(=O)C(CCc1ccccc1)C(N)=O + ClCl -> C#CCNC(=O)C(CCc1ccccc1Cl)C(N)=O + Cl: chlorination of the aromatic ring; -122.1; -119.7; 21.0
C#CCNC(=O)C(CCc1ccccc1)C(N)=O + O[N+](=O)[O-] -> C#CCNC(=O)C(CCc1ccc([N+](=O)[O-])cc1)C(N)=O + O: nitration of the aromatic ring with nitric acid; -131.7; -123.3; 21.6
C#CCNC(=O)C(CN)CC(C)(C)C + ClCl -> C#CCNC(=O)C(CN)CC(C)(C)CCl + Cl: chlorination of a saturated carbon; -126.1; -121.4; 21.3
C#CCNC(=O)C(CN)CC(C)(C)C + C -> C#CCNC(=O)C(C)CC(C)(C)C + CN: exchange of groups with methane; 27.3; 15.7; -2.7
C#CCNC(=O)C(CN)CC(C)(C)C + ClCl -> C#CCNC(=O)C(CN)C(Cl)C(C)(C)C + Cl: chlorination of a saturated carbon; -119.9; -116.6; 20.4
C#CCNC(=O)C(CN)CC(C)(C)C + [H][H] -> C=CCNC(=O)C(CN)CC(C)(C)C: hydrogenation of the C#C bond to C=C; -170.2; -135.3; 23.7
C#CCNC(=O)C(CN)CC(C)(C)C + O -> C#CCN + CC(C)(C)CC(CN)C(=O)O: hydrolysis of the C(=O)-N bond; 28.8; 20.0; -3.5
C#CCNC(=O)C(CN)CC(C)(C)C + C -> C#CCNC(C)=O + CC(C)(C)CCCN: exchange of groups with methane; 25.4; 4.2; -0.7
C#CCNC(=O)CCC#N + C -> C#CCNC(C)=O + CCC#N: exchange of groups with methane; 9.2; -0.9; 0.2
C#CCNC(=O)CCC#N + ClCl -> C#CCNC(=O)C(Cl)CC#N + Cl: chlorination of a saturated carbon; -114.2; -108.0; 18.9
C#CCNC(=O)CCC#N + ClCl -> C#CCNC(=O)CC(Cl)C#N + Cl: chlorination of a saturated carbon; -99.4; -94.3; 16.5
C#CCNC(=O)CCC#N + C -> C#C + CCNC(=O)CCC#N: exchange of groups with methane; 16.1; 19.8; -3.5
C#CCNC(=O)CCC#N + [H][H] -> C=CCNC(=O)CCC#N: hydrogenation of the C#C bond to C=C; -177.0; -138.3; 24.2
C#CCNC(=O)CCC#N + O -> C#CCNC(=O)CCC(N)=O: addition of water to the C≡N bond; -81.9; -29.9; 5.2
C#CCNC(=O)CCC#N + O -> C#CCN + N#CCCC(=O)O: hydrolysis of the C(=O)-N bond; 20.8; 17.1; -3.0